## Isomers, calculated (gas phase, 298.15 K)

### C11H17N3O2S (±0.7 kcal/mol)

isomer: relative enthalpy (kcal/mol)
- NCc1ncccc1NS(=O)(=O)C1CCCC1: 0.0
- CCCN(C(=O)n1ccnc1)[C@H]1OCCCS1: 4.5
- O=S(=O)(N[C@H]1CCCNCN1)c1ccccc1: 13.9
- CN[C@H]1CNC[C@H]1NS(=O)(=O)c1ccccc1: 16.0
- CN[C@H]1CCCC[C@H]1S(=O)(=O)c1cnccn1: 20.2
- c1nnc(O[C@H]2C[C@H]3OCCCC[C@@H]3CN2)s1: 29.0
- O[C@H]([C@H]1CS[C@H]2CCCOC[C@H]12)n1ccnn1: 30.6
- c1noc(OC[C@@H]2CC[C@H]3NCS[C@H]3CC2)n1: 31.5
- CN([C@H]1CCCO1)[C@H]1CCOc2cn[nH]c2S1: 41.9
- C[C@H](c1cc(S(C)(=O)=O)nnn1)C1CCCC1: 49.9
- c1onnc1S[C@]12CCCCO[C@H]1CCCN2: 50.6
- CC(C)[C@H]1CNc2csnc2[C@@H](C)[C@@H]1[N+](=O)[O-]: 58.7

### C7H18NOPSi (±0.2 kcal/mol)

- CP(C)C[Si](C)(C)[C@H]1O[C@@H]1N: 0.0
- CP(C)C[Si](C)(C)[C@H]1O[C@H]1N: 0.9

### C3H8O3S2 (±0.4 kcal/mol)

- CS(=O)(=O)OCCS: 0.0
- CS(=O)(=O)[C@H](O)CS: 1.4
- CS(=O)(=O)CSCO: 3.7
- C[S@](=O)CC(O)(O)S: 5.7
- CS(=O)(=O)COCS: 14.8
- C[S@](=O)CS(C)(=O)=O: 19.5